Bond strengths, computed (isolated molecules, 298.15 K, from a machine-learned potential, ±0.02 eV):

CN(C)C1CC(S)OC1=O

| bond | radicals formed | bond dissociation enthalpy (eV) |
| --- | --- | --- |
| C-N | [CH3] + C[N]C1CC(S)OC1=O | 3.342 |
| C-N | C[N]C + O=C1[CH]CC(S)O1 | 3.160 |
| C-S | CN(C)C1C[CH]OC1=O + [SH] | 3.141 |
| C-H | [CH2]N(C)C1CC(S)OC1=O + [H] | 4.078 |
| C-H | CN(C)[C]1CC(S)OC1=O + [H] | 3.441 |
| C-H | CN(C)C1[CH]C(S)OC1=O + [H] | 4.254 |
| C-H | CN(C)C1C[C](S)OC1=O + [H] | 4.050 |
| S-H | CN(C)C1CC([S])OC1=O + [H] | 3.683 |

CC(=O)C1CC(C(C)(C)C)CCC1=O

| bond | radicals formed | bond dissociation enthalpy (eV) |
| --- | --- | --- |
| C-C | [CH3] + CC(C)(C)C1CCC(=O)C([C]=O)C1 | 3.733 |
| C-C | C[C]=O + CC(C)(C)C1C[CH]C(=O)CC1 | 3.194 |
| C-C | CC(=O)C1C[CH]CCC1=O + C[C](C)C | 3.630 |
| C-C | C[C](C)C1CCC(=O)C(C(C)=O)C1 + [CH3] | 3.715 |
| C-H | [CH2]C(=O)C1CC(C(C)(C)C)CCC1=O + [H] | 4.182 |
| C-H | CC(=O)[C]1CC(C(C)(C)C)CCC1=O + [H] | 3.784 |
| C-H | CC(=O)C1[CH]C(C(C)(C)C)CCC1=O + [H] | 4.232 |
| C-H | CC(=O)C1C[C](C(C)(C)C)CCC1=O + [H] | 4.195 |
| C-H | [CH2]C(C)(C)C1CCC(=O)C(C(C)=O)C1 + [H] | 4.407 |
| C-H | CC(=O)C1CC(C(C)(C)C)[CH]CC1=O + [H] | 4.248 |
| C-H | CC(=O)C1CC(C(C)(C)C)C[CH]C1=O + [H] | 3.935 |

COc1cccc2nncc(Cl)c12

| bond | radicals formed | bond dissociation enthalpy (eV) |
| --- | --- | --- |
| C-O | [CH3] + [O]c1cccc2nncc(Cl)c12 | 2.626 |
| C-O | C[O] + Clc1cnnc2ccc[c]c12 | 4.286 |
| C-Cl | COc1cccc2nnc[c]c12 + [Cl] | 3.954 |
| C-H | [CH2]Oc1cccc2nncc(Cl)c12 + [H] | 4.262 |
| C-H | COc1[c]ccc2nncc(Cl)c12 + [H] | 4.889 |
| C-H | COc1c[c]cc2nncc(Cl)c12 + [H] | 4.894 |
| C-H | COc1cc[c]c2nncc(Cl)c12 + [H] | 5.049 |
| C-H | COc1cccc2nn[c]c(Cl)c12 + [H] | 4.845 |

CC(C)CCC(F)(F)F

| bond | radicals formed | bond dissociation enthalpy (eV) |
| --- | --- | --- |
| C-C | [CH3] + C[CH]CCC(F)(F)F | 3.826 |
| C-C | C[CH]C + [CH2]CC(F)(F)F | 3.835 |
| C-C | [CH2]C(C)C + [CH2]C(F)(F)F | 4.033 |
| C-C | [CH2]CC(C)C + F[C](F)F | 4.414 |
| C-F | CC(C)CC[C](F)F + [F] | 5.544 |
| C-H | [CH2]C(C)CCC(F)(F)F + [H] | 4.417 |
| C-H | C[C](C)CCC(F)(F)F + [H] | 4.210 |
| C-H | CC(C)[CH]CC(F)(F)F + [H] | 4.332 |
| C-H | CC(C)C[CH]C(F)(F)F + [H] | 4.409 |

O=NOc1ccc(S)o1

| bond | radicals formed | bond dissociation enthalpy (eV) |
| --- | --- | --- |
| N-O | [N]=O + [O]c1ccc(S)o1 | -0.115 |
| C-O | [O]N=O + Sc1cc[c]o1 | 3.442 |
| C-S | O=NOc1cc[c]o1 + [SH] | 4.118 |
| C-H | O=NOc1[c]cc(S)o1 + [H] | 5.241 |
| C-H | O=NOc1c[c]c(S)o1 + [H] | 5.214 |
| S-H | O=NOc1ccc([S])o1 + [H] | 3.089 |

CN(C)CNS(=O)(=O)c1cccc(CN)c1

| bond | radicals formed | bond dissociation enthalpy (eV) |
| --- | --- | --- |
| C-N | [CH3] + C[N]CNS(=O)(=O)c1cccc(CN)c1 | 3.509 |
| C-N | C[N]C + [CH2]NS(=O)(=O)c1cccc(CN)c1 | 3.369 |
| C-N | [CH2]N(C)C + [NH]S(=O)(=O)c1cccc(CN)c1 | 3.659 |
| N-S | CN(C)C[NH] + NCc1cccc([S](=O)=O)c1 | 3.232 |
| C-S | CN(C)CN[S](=O)=O + NCc1c[c]ccc1 | 3.698 |
| C-C | CN(C)CNS(=O)(=O)c1c[c]ccc1 + [CH2]N | 4.166 |
| C-N | [CH2]c1cccc(S(=O)(=O)NCN(C)C)c1 + [NH2] | 3.211 |
| C-H | [CH2]N(C)CNS(=O)(=O)c1cccc(CN)c1 + [H] | 4.053 |
| C-H | CN(C)[CH]NS(=O)(=O)c1cccc(CN)c1 + [H] | 3.971 |
| N-H | CN(C)C[N]S(=O)(=O)c1cccc(CN)c1 + [H] | 4.454 |
| C-H | CN(C)CNS(=O)(=O)c1[c]ccc(CN)c1 + [H] | 4.953 |
| C-H | CN(C)CNS(=O)(=O)c1c[c]cc(CN)c1 + [H] | 4.889 |
| C-H | CN(C)CNS(=O)(=O)c1cc[c]c(CN)c1 + [H] | 4.942 |
| C-H | CN(C)CNS(=O)(=O)c1cccc([CH]N)c1 + [H] | 3.465 |
| N-H | CN(C)CNS(=O)(=O)c1cccc(C[NH])c1 + [H] | 4.345 |
| C-H | CN(C)CNS(=O)(=O)c1[c]c(CN)ccc1 + [H] | 4.940 |

CS[SiH2]CCC#N

| bond | radicals formed | bond dissociation enthalpy (eV) |
| --- | --- | --- |
| C-S | [CH3] + N#CCC[SiH2][S] | 3.206 |
| S-Si | C[S] + N#CCC[SiH2] | 3.789 |
| C-Si | CS[SiH2] + [CH2]CC#N | 3.741 |
| C-C | [CH2][SiH2]SC + [CH2]C#N | 3.474 |
| C-C | [CH2]C[SiH2]SC + [C]#N | 5.130 |
| C-H | [CH2]S[SiH2]CCC#N + [H] | 4.133 |
| Si-H | CS[SiH]CCC#N + [H] | 3.935 |
| C-H | CS[SiH2][CH]CC#N + [H] | 4.251 |
| C-H | CS[SiH2]C[CH]C#N + [H] | 3.942 |

CC(C)(C)c1cc(C(C)(C)C)[nH]n1

| bond | radicals formed | bond dissociation enthalpy (eV) |
| --- | --- | --- |
| C-C | [CH3] + C[C](C)c1cc(C(C)(C)C)[nH]n1 | 3.352 |
| C-C | C[C](C)C + CC(C)(C)c1c[c]n[nH]1 | 4.569 |
| C-C | CC(C)(C)c1c[c][nH]n1 + C[C](C)C | 4.645 |
| C-C | C[C](C)c1cc(C(C)(C)C)n[nH]1 + [CH3] | 3.288 |
| C-H | [CH2]C(C)(C)c1cc(C(C)(C)C)[nH]n1 + [H] | 4.446 |
| C-H | CC(C)(C)c1[c]c(C(C)(C)C)[nH]n1 + [H] | 5.177 |
| C-H | [CH2]C(C)(C)c1cc(C(C)(C)C)n[nH]1 + [H] | 4.428 |
| N-H | CC(C)(C)C1=CC(C(C)(C)C)=N[N]1 + [H] | 4.393 |